## Calculated vibrations (gas phase, harmonic)

### CO[C@@H]1CCC[C@H]1C(C)(C)CC=O, C11H20O2

Vibrational wavenumbers, cm⁻¹: 61, 70, 121, 142, 152, 174, 191, 194, 220, 233, 266, 275, 282, 301, 326, 357, 405, 441, 499, 513, 552, 611, 665, 721, 808, 844, 861, 911, 924, 939, 954, 967, 996, 1008, 1015, 1031, 1047, 1066, 1113, 1131, 1138, 1159, 1188, 1202, 1206, 1220, 1236, 1244, 1263, 1306, 1321, 1325, 1331, 1346, 1351, 1376, 1389, 1404, 1413, 1427, 1430, 1454, 1481, 1489, 1492, 1497, 1502, 1504, 1511, 1515, 1517, 1522, 1774, 2918, 2998, 3002, 3009, 3018, 3024, 3039, 3039, 3045, 3064, 3068, 3074, 3097, 3099, 3102, 3107, 3110, 3118, 3132, 3153
Zero-point energy: 186.0 kcal/mol
Entropy at 298.15 K (vibrations below 60 cm^-1 counted as 60): 485.4 J/(mol K)
Rotational constants (GHz): 0.891, 0.857, 0.538

### C#Cc1cc(C(=O)OC)cc(/C=C(\C)c2nnccc2C)n1, C17H15N3O2

Vibrational wavenumbers, cm⁻¹: 16, 31, 40, 52, 72, 95, 99, 116, 139, 158, 160, 168, 177, 206, 210, 229, 237, 287, 296, 330, 346, 362, 388, 399, 444, 449, 501, 511, 530, 562, 585, 591, 625, 643, 661, 664, 704, 753, 766, 776, 787, 795, 856, 862, 897, 906, 918, 943, 964, 986, 1001, 1015, 1022, 1045, 1052, 1059, 1067, 1112, 1138, 1143, 1182, 1186, 1194, 1222, 1248, 1263, 1268, 1301, 1355, 1370, 1404, 1417, 1421, 1434, 1446, 1459, 1481, 1484, 1484, 1497, 1500, 1502, 1508, 1590, 1602, 1624, 1639, 1688, 1788, 2171, 3046, 3049, 3068, 3118, 3122, 3132, 3138, 3152, 3173, 3181, 3185, 3199, 3210, 3234, 3461
Zero-point energy: 178.9 kcal/mol
Entropy at 298.15 K (vibrations below 60 cm^-1 counted as 60): 625.5 J/(mol K)
Rotational constants (GHz): 0.501, 0.128, 0.104